Conformers (computed, isolated molecules, atoms numbered as in the SMILES, hydrogens last, machine-learned potential, ±0.1 kcal/mol)

C=C[C@@H]1NC[C@@H]2NC[C@H](NC)[C@@]23CNCN[C@@H]13:

conformer  shape                                                                                                                                                                                                                               energy above the lowest (kcal/mol)
1          C1-C2-C3-N4 -130°; C8-C9-N10-C11 52°; C2 on C3 equatorial; N7 on C6 axial; C9 on C12 equatorial; C13 on C12 axial; N16 on C17 equatorial; C9 on C12 axial; C6 on C12 equatorial; C3 on C17 axial; hydrogen bond N10-H···N16 2.23 Å  0.00
2          C1-C2-C3-N4 108°; C8-C9-N10-C11 51°; C2 on C3 equatorial; N7 on C6 axial; C9 on C12 equatorial; C13 on C12 axial; N16 on C17 equatorial; C9 on C12 axial; C6 on C12 equatorial; C3 on C17 axial; hydrogen bond N10-H···N16 2.23 Å   0.83
3          C1-C2-C3-N4 1°; C8-C9-N10-C11 52°; C2 on C3 equatorial; N7 on C6 axial; C9 on C12 equatorial; C13 on C12 axial; N16 on C17 equatorial; C9 on C12 axial; C6 on C12 equatorial; C3 on C17 axial; hydrogen bond N10-H···N16 2.22 Å     0.87
4          C1-C2-C3-N4 -127°; C8-C9-N10-C11 52°; C2 on C3 equatorial; N7 on C6 axial; C9 on C12 equatorial; C13 on C12 axial; N16 on C17 equatorial; C9 on C12 axial; C6 on C12 equatorial; C3 on C17 axial; hydrogen bond N10-H···N16 2.24 Å  2.54
5          C1-C2-C3-N4 107°; C8-C9-N10-C11 51°; C2 on C3 equatorial; N7 on C6 axial; C9 on C12 equatorial; C13 on C12 axial; N16 on C17 equatorial; C9 on C12 axial; C6 on C12 equatorial; C3 on C17 axial; hydrogen bond N10-H···N16 2.23 Å   3.16

C=C[C@@H]1NC[C@@H]2NC[C@H](NC)[C@@]23CNCN[C@H]13:

conformer  shape                                                                                                                                                                                                                                    energy above the lowest (kcal/mol)
1          C1-C2-C3-N4 -8°; C8-C9-N10-C11 69°; hydrogen bond N16-H···N10 2.22 Å                                                                                                                                                                     0.00
2          C1-C2-C3-N4 -10°; C8-C9-N10-C11 68°; C2 on C3 axial; N7 on C6 equatorial; C9 on C12 axial; C13 on C12 equatorial; N16 on C17 equatorial; C9 on C12 axial; C6 on C12 equatorial; C3 on C17 equatorial; hydrogen bond N16-H···N10 2.28 Å   0.68
3          C1-C2-C3-N4 -10°; C8-C9-N10-C11 114°; hydrogen bond N16-H···N10 2.11 Å                                                                                                                                                                   3.42
4          C1-C2-C3-N4 -154°; C8-C9-N10-C11 65°; C2 on C3 axial; N7 on C6 equatorial; C9 on C12 axial; C13 on C12 equatorial; N16 on C17 equatorial; C9 on C12 axial; C6 on C12 equatorial; C3 on C17 equatorial; hydrogen bond N16-H···N10 2.23 Å  4.07
5          C1-C2-C3-N4 -126°; C8-C9-N10-C11 149°; C2 on C3 axial; N7 on C6 equatorial; C9 on C12 axial; C13 on C12 equatorial; N16 on C17 equatorial; C9 on C12 axial; C6 on C12 equatorial; C3 on C17 equatorial                                   8.15

C=C[C@@H]1NC[C@@H]2NC[C@H](NC)[C@]23CNCN[C@@H]13:

conformer  shape                                                                    energy above the lowest (kcal/mol)
1          C1-C2-C3-N4 -129°; C8-C9-N10-C11 66°; hydrogen bond N14-H···N10 2.19 Å   0.00
2          C1-C2-C3-N4 14°; C8-C9-N10-C11 65°; hydrogen bond N14-H···N10 2.18 Å     0.87
3          C1-C2-C3-N4 -15°; C8-C9-N10-C11 54°; hydrogen bond N10-H···N14 2.14 Å    3.19
4          C1-C2-C3-N4 121°; C8-C9-N10-C11 54°; hydrogen bond N10-H···N14 2.14 Å    4.38
5          C1-C2-C3-N4 -130°; C8-C9-N10-C11 147°; hydrogen bond N10-H···N14 2.12 Å  4.54

O=[N+]([O-])[C@@]12CNCN[C@H]1[C@@H]1CC[C@@]1(S)C[C@@H]2OC(F)(F)F:

conformer  shape                                                                                                                                                                                                                                                                                                                        energy above the lowest (kcal/mol)
1          O1-N2-C4-C5 100°; C12-C13-S14-H34 -8°; C15-C16-O17-C18 103°; C16-O17-C18-F19 -57°; N2 on C4 axial; C16 on C4 equatorial; C10 on C9 equatorial; N2 on C4 axial; C5 on C4 equatorial; N8 on C9 equatorial; C11 on C10 equatorial; C12 on C13 equatorial; S14 on C13 axial; O17 on C16 axial; hydrogen bond N8-H···O3 2.23 Å    0.00
2          O1-N2-C4-C5 66°; C12-C13-S14-H34 -172°; C15-C16-O17-C18 105°; C16-O17-C18-F19 -177°; N2 on C4 axial; C16 on C4 equatorial; C10 on C9 equatorial; N2 on C4 axial; C5 on C4 equatorial; N8 on C9 equatorial; C11 on C10 equatorial; C12 on C13 equatorial; S14 on C13 axial; O17 on C16 axial; hydrogen bond N8-H···O3 2.21 Å  1.30
3          O1-N2-C4-C5 65°; C12-C13-S14-H34 -12°; C15-C16-O17-C18 105°; C16-O17-C18-F19 -57°; N2 on C4 axial; C16 on C4 equatorial; C10 on C9 equatorial; N2 on C4 axial; C5 on C4 equatorial; N8 on C9 equatorial; C11 on C10 equatorial; C12 on C13 equatorial; S14 on C13 axial; O17 on C16 axial; hydrogen bond N8-H···O3 2.22 Å    1.62
4          O1-N2-C4-C5 177°; C12-C13-S14-H34 74°; C15-C16-O17-C18 104°; C16-O17-C18-F19 -58°; hydrogen bond N6-H···O3 2.18 Å                                                                                                                                                                                                            4.40